Computed enthalpies of homolysis (isolated molecules, 298.15 K, ±2 kJ/mol):

COC(=O)CCCOC(C)=O

bond	radicals formed	enthalpy of homolysis (kJ/mol)
C-O	[CH3] + CC(=O)OCCCC([O])=O	366
C-C	[CH2]C(=O)OC + [CH2]COC(C)=O	367
C-O	[CH2]CCC(=O)OC + CC([O])=O	378
C-C	[CH2]CC(=O)OC + [CH2]OC(C)=O	378
C-C	COC(=O)CCCO[C]=O + [CH3]	393
C-H	COC(=O)[CH]CCOC(C)=O + [H]	394
C-C	CO[C]=O + [CH2]CCOC(C)=O	397
C-H	[CH2]C(=O)OCCCC(=O)OC + [H]	412
C-H	COC(=O)CC[CH]OC(C)=O + [H]	414
C-H	[CH2]OC(=O)CCCOC(C)=O + [H]	416
C-O	COC(=O)CCC[O] + C[C]=O	417
C-O	C[O] + CC(=O)OCCC[C]=O	422
C-H	COC(=O)C[CH]COC(C)=O + [H]	423

C#CC1CC(S(C)(=O)=O)C(=O)O1

bond	radicals formed	enthalpy of homolysis (kJ/mol)
C-S	C#CC1C[CH]C(=O)O1 + C[S](=O)=O	276
C-S	C#CC1CC([S](=O)=O)C(=O)O1 + [CH3]	315
C-H	C#C[C]1CC(S(C)(=O)=O)C(=O)O1 + [H]	367
C-H	C#CC1C[C](S(C)(=O)=O)C(=O)O1 + [H]	409
C-H	C#CC1[CH]C(S(C)(=O)=O)C(=O)O1 + [H]	419
C-H	C#CC1CC(S([CH2])(=O)=O)C(=O)O1 + [H]	438
C-C	[C]#C + CS(=O)(=O)C1C[CH]OC1=O	508
C-H	[C]#CC1CC(S(C)(=O)=O)C(=O)O1 + [H]	561

C=COCC(=C)C=O

bond	radicals formed	enthalpy of homolysis (kJ/mol)
C-O	C=C[O] + [CH2]C(=C)C=O	223
C-H	C=CO[CH]C(=C)C=O + [H]	354
C-H	C=COCC(=C)[C]=O + [H]	383
C-C	C=[C]COC=C + [CH]=O	406
C-O	[CH]=C + C=C(C=O)C[O]	423
C-C	[CH2]OC=C + C=[C]C=O	428
C-H	C=[C]OCC(=C)C=O + [H]	462
C-H	[CH]=COCC(=C)C=O + [H]	473
C-H	[CH]=C(C=O)COC=C + [H]	475